**Conformers (computed, gas phase, atoms numbered as in the SMILES, hydrogens last, machine-learned potential, ±0.004 eV)**

C/C=C/C=C/c1ccc(C)cc1:

conformer	shape	energy above the lowest (eV)
1	C2-C3-C4-C5 -180°; C4-C5-C6-C7 -174°	0.000
2	C2-C3-C4-C5 -33°; C4-C5-C6-C7 -14°	0.139

C/C=C/C=C\c1ccc(C)cc1:

conformer	shape	energy above the lowest (eV)
1	C2-C3-C4-C5 177°; C4-C5-C6-C7 -40°	0.000
2	C2-C3-C4-C5 -41°; C4-C5-C6-C7 142°	0.171
3	C2-C3-C4-C5 -41°; C4-C5-C6-C7 -43°	0.172

C/C=C\C=C\c1ccc(C)cc1:

conformer	shape	energy above the lowest (eV)
1	C2-C3-C4-C5 -179°; C4-C5-C6-C7 2°	0.000
2	C2-C3-C4-C5 -39°; C4-C5-C6-C7 166°	0.138